Proton affinities of C#Cc1cccc(C(=O)NCC2CC2)c1 (calculated, isolated molecules, 298.15 K, from a machine-learned potential, ±0.6 kcal/mol):

| ion formed | atom | proton affinity (kcal/mol) |
| --- | --- | --- |
| C#Cc1cccc(C(=[OH+])NCC2CC2)c1 | O | 219.4 |